Conformers, computed (gas phase, atoms numbered as in the SMILES, hydrogens last, ±0.004 eV)

**Cc1ccc(C(F)(F)F)c(B(O)O)c1C(C)C**

| conformer | shape | ΔE (eV) |
| --- | --- | --- |
| 1 | C4-C5-C6-F7 102°; C5-C10-B11-O12 70°; C10-B11-O12-H23 -4°; C10-B11-O13-H24 177°; C10-C14-C15-C16 41° | 0.000 |
| 2 | C4-C5-C6-F7 -101°; C5-C10-B11-O12 109°; C10-B11-O12-H23 -179°; C10-B11-O13-H24 6°; C10-C14-C15-C16 125° | 0.049 |
| 3 | C4-C5-C6-F7 26°; C5-C10-B11-O12 -76°; C10-B11-O12-H23 175°; C10-B11-O13-H24 -5°; C10-C14-C15-C16 89° | 0.060 |
| 4 | C4-C5-C6-F7 94°; C5-C10-B11-O12 73°; C10-B11-O12-H23 -175°; C10-B11-O13-H24 177°; C10-C14-C15-C16 41° | 0.175 |

**NC(=O)/C=C/[C@@H](C=O)OC(F)(F)F**

| conformer | shape | ΔE (eV) |
| --- | --- | --- |
| 1 | H14-N1-C2-O3 -178°; N1-C2-C4-C5 -179°; C4-C5-C6-C7 -118°; C5-C6-C7-O8 -81°; C5-C6-O9-C10 155° | 0.000 |
| 2 | H14-N1-C2-O3 2°; N1-C2-C4-C5 -180°; C4-C5-C6-C7 31°; C5-C6-C7-O8 -79°; C5-C6-O9-C10 153° | 0.048 |
| 3 | H14-N1-C2-O3 0°; N1-C2-C4-C5 -180°; C4-C5-C6-C7 100°; C5-C6-C7-O8 -86°; C5-C6-O9-C10 157° | 0.062 |
| 4 | H14-N1-C2-O3 159°; N1-C2-C4-C5 -26°; C4-C5-C6-C7 -125°; C5-C6-C7-O8 -64°; C5-C6-O9-C10 149° | 0.076 |
| 5 | H14-N1-C2-O3 -173°; N1-C2-C4-C5 -177°; C4-C5-C6-C7 102°; C5-C6-C7-O8 118°; C5-C6-O9-C10 142° | 0.120 |

19
NC(=O)/C=C/[C@@H](C=O)OC(F)(F)F conformer 1, 0.000 eV
N -3.2337 1.7597 0.1905
C -2.0254 1.6944 0.8080
O -1.7518 2.3582 1.7891
C -1.0646 0.7446 0.1762
C 0.1431 0.5884 0.7126
C 1.1917 -0.3353 0.1887
C 1.4923 -1.3848 1.2573
O 2.2277 -1.1639 2.1800
O 0.7021 -0.9733 -0.9954
C 1.6513 -1.4010 -1.8437
F 2.5250 -2.2233 -1.2507
F 1.0622 -2.0490 -2.8280
F 2.3600 -0.3958 -2.3600
H -3.4559 1.1889 -0.6009
H -3.9325 2.3693 0.5725
H -1.3560 0.2039 -0.7139
H 0.4012 1.1409 1.6080
H 2.1086 0.2178 -0.0213
H 0.9547 -2.3395 1.1311

19
NC(=O)/C=C/[C@@H](C=O)OC(F)(F)F conformer 2, 0.048 eV
N 3.2298 0.2390 -2.1248
C 2.2841 -0.5603 -1.5668
O 2.2600 -1.7646 -1.7306
C 1.2824 0.1670 -0.7338
C 0.3110 -0.5224 -0.1403
C -0.7354 0.0668 0.7597
C -1.0768 1.4929 0.3636
O -0.3746 2.4249 0.6570
O -1.9008 -0.7629 0.6300
C -2.7047 -0.7800 1.7058
F -3.7732 -1.4904 1.4144
F -3.0923 0.4518 2.0644
F -2.1121 -1.3181 2.7734
H 3.9200 -0.1826 -2.7181
H 3.2182 1.2331 -2.0091
H 1.3726 1.2394 -0.6184
H 0.2685 -1.5957 -0.2808
H -0.3841 0.0576 1.7934
H -1.9927 1.6042 -0.2391

19
NC(=O)/C=C/[C@@H](C=O)OC(F)(F)F conformer 3, 0.062 eV
N 1.2602 -3.5662 0.8533
C 1.5573 -2.3376 0.3573
O 2.6547 -2.0507 -0.0791
C 0.4236 -1.3680 0.3877
C 0.6009 -0.1358 -0.0829
C -0.4562 0.9151 -0.0335
C -0.1829 1.8612 1.1350
O -0.5714 1.6249 2.2466
O -0.3817 1.6408 -1.2724
C -1.5116 2.2748 -1.6234
F -1.2757 2.9734 -2.7134
F -2.5134 1.4268 -1.8691
F -1.9424 3.1067 -0.6652
H 1.9786 -4.2663 0.8546
H 0.3519 -3.7910 1.2082
H -0.5310 -1.6815 0.7926
H 1.5687 0.1439 -0.4825
H -1.4440 0.4753 0.0996
H 0.4144 2.7542 0.8868

19
NC(=O)/C=C/[C@@H](C=O)OC(F)(F)F conformer 4, 0.076 eV
N 1.7642 0.8558 2.8072
C 1.7740 1.5110 1.6086
O 2.5226 2.4393 1.3745
C 0.8474 0.9984 0.5619
C 0.4172 -0.2612 0.5086
C -0.4753 -0.8089 -0.5599
C -1.7103 -1.4265 0.0931
O -1.6287 -2.3819 0.8174
O -0.8652 0.2413 -1.4447
C -1.0881 -0.1419 -2.7135
F -1.9981 -1.1228 -2.7880
F -1.5306 0.8969 -3.3881
F 0.0157 -0.5994 -3.3054
H 0.9571 0.3282 3.0822
H 2.3150 1.2711 3.5375
H 0.6003 1.7106 -0.2114
H 0.7008 -0.9922 1.2555
H 0.0463 -1.5972 -1.1074
H -2.6642 -0.9206 -0.1283

**CS[C@@H](O)/C=C/C(=O)[C@@H]1CO1**

| conformer | shape | ΔE (eV) |
| --- | --- | --- |
| 1 | C1-S2-C3-O4 -65°; S2-C3-O4-H16 -50°; S2-C3-C5-C6 -116°; C5-C6-C7-O8 2°; C6-C7-C9-C10 45° | 0.000 |
| 2 | C1-S2-C3-O4 65°; S2-C3-O4-H16 49°; S2-C3-C5-C6 -120°; C5-C6-C7-O8 8°; C6-C7-C9-C10 48° | 0.044 |
| 3 | C1-S2-C3-O4 -64°; S2-C3-O4-H16 -49°; S2-C3-C5-C6 -116°; C5-C6-C7-O8 175°; C6-C7-C9-C10 138° | 0.122 |
| 4 | C1-S2-C3-O4 65°; S2-C3-O4-H16 51°; S2-C3-C5-C6 -124°; C5-C6-C7-O8 175°; C6-C7-C9-C10 138° | 0.154 |
| 5 | C1-S2-C3-O4 -67°; S2-C3-O4-H16 -46°; S2-C3-C5-C6 100°; C5-C6-C7-O8 178°; C6-C7-C9-C10 135° | 0.172 |

**CS[C@@H](O)/C=C/C(=O)[C@H]1CO1**

| conformer | shape | ΔE (eV) |
| --- | --- | --- |
| 1 | C1-S2-C3-O4 64°; S2-C3-O4-H16 52°; S2-C3-C5-C6 -124°; C5-C6-C7-O8 -4°; C6-C7-C9-C10 -47° | 0.000 |
| 2 | C1-S2-C3-O4 -69°; S2-C3-O4-H16 -47°; S2-C3-C5-C6 -119°; C5-C6-C7-O8 -179°; C6-C7-C9-C10 -137° | 0.076 |
| 3 | C1-S2-C3-O4 64°; S2-C3-O4-H16 51°; S2-C3-C5-C6 -126°; C5-C6-C7-O8 -173°; C6-C7-C9-C10 -140° | 0.134 |
| 4 | C1-S2-C3-O4 -62°; S2-C3-O4-H16 -52°; S2-C3-C5-C6 26°; C5-C6-C7-O8 -173°; C6-C7-C9-C10 -145° | 0.172 |
| 5 | C1-S2-C3-O4 61°; S2-C3-O4-H16 55°; S2-C3-C5-C6 113°; C5-C6-C7-O8 -175°; C6-C7-C9-C10 -138° | 0.182 |

**CS[C@@H](O)/C=C\C(=O)[C@H]1CO1**

| conformer | shape | ΔE (eV) |
| --- | --- | --- |
| 1 | C1-S2-C3-O4 -65°; S2-C3-O4-H16 84°; S2-C3-C5-C6 -99°; C5-C6-C7-O8 0°; C6-C7-C9-C10 -51°; hydrogen bond O4-H···O8 1.71 Å | 0.000 |
| 2 | C1-S2-C3-O4 -62°; S2-C3-O4-H16 -53°; S2-C3-C5-C6 87°; C5-C6-C7-O8 -6°; C6-C7-C9-C10 -48° | 0.081 |
| 3 | C1-S2-C3-O4 63°; S2-C3-O4-H16 -166°; S2-C3-C5-C6 167°; C5-C6-C7-O8 15°; C6-C7-C9-C10 -50°; hydrogen bond O4-H···O8 2.00 Å | 0.095 |
| 4 | C1-S2-C3-O4 70°; S2-C3-O4-H16 43°; S2-C3-C5-C6 90°; C5-C6-C7-O8 -6°; C6-C7-C9-C10 -47° | 0.096 |

**N#CC[C@@H]1C[C@@H]1/C=C/CCO**

| conformer | shape | ΔE (eV) |
| --- | --- | --- |
| 1 | C2-C3-C4-C5 140°; C5-C6-C7-C8 12°; C7-C8-C9-C10 114°; C8-C9-C10-O11 -52°; C9-C10-O11-H24 -54° | 0.000 |
| 2 | C2-C3-C4-C5 146°; C5-C6-C7-C8 0°; C7-C8-C9-C10 91°; C8-C9-C10-O11 56°; C9-C10-O11-H24 179° | 0.054 |
| 3 | C2-C3-C4-C5 -78°; C5-C6-C7-C8 20°; C7-C8-C9-C10 115°; C8-C9-C10-O11 -60°; C9-C10-O11-H24 -178° | 0.059 |
| 4 | C2-C3-C4-C5 138°; C5-C6-C7-C8 18°; C7-C8-C9-C10 19°; C8-C9-C10-O11 69°; C9-C10-O11-H24 -91° | 0.061 |
| 5 | C2-C3-C4-C5 154°; C5-C6-C7-C8 22°; C7-C8-C9-C10 117°; C8-C9-C10-O11 -58°; C9-C10-O11-H24 -168° | 0.064 |